Tautomeric equilibria (calculated, isolated molecules, 298.15 K, ±2 kJ/mol):

{"tautomer_a": "c1cc2[nH]nnc2cn1", "tautomer_b": "c1cc2nn[nH]c2cn1", "delta_h_a_to_b_kj_per_mol": 4, "delta_g_a_to_b_kj_per_mol": 4}
{"tautomer_a": "c1cc2[nH]nnc2cn1", "tautomer_b": "c1cc2n[nH]nc2cn1", "delta_h_a_to_b_kj_per_mol": 4, "delta_g_a_to_b_kj_per_mol": 5}
{"tautomer_a": "c1cc2[nH]nnc2cn1", "tautomer_b": "c1cc2nnnc-2c[nH]1", "delta_h_a_to_b_kj_per_mol": 51, "delta_g_a_to_b_kj_per_mol": 52}
{"tautomer_a": "CC(=O)c1ccc(P(C)C)cc1", "tautomer_b": "C=C(O)c1ccc(P(C)C)cc1", "delta_h_a_to_b_kj_per_mol": 51, "delta_g_a_to_b_kj_per_mol": 53}
{"tautomer_a": "COc1coc(NC(C)=O)n1", "tautomer_b": "C=C(O)N=c1[nH]c(OC)co1", "delta_h_a_to_b_kj_per_mol": 125, "delta_g_a_to_b_kj_per_mol": 127}
{"tautomer_a": "COc1coc(NC(C)=O)n1", "tautomer_b": "COc1coc(N=C(C)O)n1", "delta_h_a_to_b_kj_per_mol": 7, "delta_g_a_to_b_kj_per_mol": 9}
{"tautomer_a": "COc1coc(NC(C)=O)n1", "tautomer_b": "C=C(O)Nc1nc(OC)co1", "delta_h_a_to_b_kj_per_mol": 81, "delta_g_a_to_b_kj_per_mol": 82}
{"tautomer_a": "COc1coc(NC(C)=O)n1", "tautomer_b": "COc1coc(=NC(C)=O)[nH]1", "delta_h_a_to_b_kj_per_mol": 21, "delta_g_a_to_b_kj_per_mol": 21}
{"tautomer_a": "CC(=O)CC(CCNC(C)=O)C(C)C", "tautomer_b": "CC(=O)NCCC(C=C(C)O)C(C)C", "delta_h_a_to_b_kj_per_mol": 47, "delta_g_a_to_b_kj_per_mol": 51}
{"tautomer_a": "CC(=O)CC(CCNC(C)=O)C(C)C", "tautomer_b": "C=C(O)CC(CCNC(C)=O)C(C)C", "delta_h_a_to_b_kj_per_mol": 54, "delta_g_a_to_b_kj_per_mol": 56}
{"tautomer_a": "CC(=O)CC(CCNC(C)=O)C(C)C", "tautomer_b": "C=C(O)NCCC(C=C(C)O)C(C)C", "delta_h_a_to_b_kj_per_mol": 151, "delta_g_a_to_b_kj_per_mol": 159}
{"tautomer_a": "CC(=O)CC(CCNC(C)=O)C(C)C", "tautomer_b": "C=C(O)CC(CCNC(=C)O)C(C)C", "delta_h_a_to_b_kj_per_mol": 170, "delta_g_a_to_b_kj_per_mol": 173}
{"tautomer_a": "O=C(O)c1ccc2cccc(O)c2c1", "tautomer_b": "O=C1C=CC=c2ccc(=C(O)O)cc21", "delta_h_a_to_b_kj_per_mol": 169, "delta_g_a_to_b_kj_per_mol": 168}
{"tautomer_a": "O=C(O)c1ccc2cccc(O)c2c1", "tautomer_b": "O=C(O)c1ccc2c(c1)C(=O)C=CC2", "delta_h_a_to_b_kj_per_mol": 39, "delta_g_a_to_b_kj_per_mol": 37}
{"tautomer_a": "O=C(O)c1ccc2cccc(O)c2c1", "tautomer_b": "O=C1C=CC=C2C=CC(C(=O)O)C=C12", "delta_h_a_to_b_kj_per_mol": 147, "delta_g_a_to_b_kj_per_mol": 145}
{"tautomer_a": "CC(=O)CN=CCCN", "tautomer_b": "CC(O)=CN=CCCN", "delta_h_a_to_b_kj_per_mol": 9, "delta_g_a_to_b_kj_per_mol": 11}
{"tautomer_a": "CC(=O)CN=CCCN", "tautomer_b": "C=C(O)CN=CCCN", "delta_h_a_to_b_kj_per_mol": 48, "delta_g_a_to_b_kj_per_mol": 49}